## Bond dissociation enthalpy by substituent (calculated, isolated molecules, 298.15 K, machine-learned potential, ±0.5 kcal/mol)

substituent: molecule | product | bond dissociation enthalpy (kcal/mol)
propargyl: C#CCCCCCO | C#CCCC[CH]CO + [H] | 98.2
mercapto: OCCCCS | OC[CH]CCS + [H] | 99.3
vinyl: C=CCCCCO | C=CCC[CH]CO + [H] | 99.4
carbamoyl: NC(=O)CCCCO | NC(=O)CC[CH]CO + [H] | 99.5
trifluoromethyl: OCCCCC(F)(F)F | OC[CH]CCC(F)(F)F + [H] | 100.1

aminomethyl: NCC(CO)NC(=O)c1ccccc1 | NCC(CO)NC(=O)c1[c]cccc1 + [H] | 110.9
methoxy: COC(CO)NC(=O)c1ccccc1 | COC(CO)NC(=O)c1[c]cccc1 + [H] | 111.0
acetyl: CC(=O)C(CO)NC(=O)c1ccccc1 | CC(=O)C(CO)NC(=O)c1[c]cccc1 + [H] | 111.3
carbamoyl: NC(=O)C(CO)NC(=O)c1ccccc1 | NC(=O)C(CO)NC(=O)c1[c]cccc1 + [H] | 111.3
chloro: O=C(NC(Cl)CO)c1ccccc1 | O=C(NC(Cl)CO)c1[c]cccc1 + [H] | 115.0